Isomers, calculated (gas phase, 298.15 K, from a machine-learned potential, ±0.014 eV)

**C18H28N4O**

isomer: relative enthalpy (eV)
- C(=C/[C@]12CCCCC[C@@H]1CCCOC2)/n1nnc2c1CCNC2: 0.143
- C(=C/[C@]12CCCCC[C@H]1CCCOC2)/n1nnc2c1CCNC2: 0.132
- C(=C\[C@]12CCCCC[C@H]1CCCOC2)/n1nnc2c1CCNC2: 0.037
- C(=C\[C@]12CCCCC[C@@H]1CCCOC2)/n1nnc2c1CCNC2: 0.000

**C13H20N4O2S**

- O=C(Nc1ccsn1)[C@H]1CCCCO[C@@H]2CNCN[C@@H]21: 0.000
- O=C(Nc1ccsn1)[C@H]1CCCCO[C@H]2CNCN[C@H]21: 0.435
- O=C(Nc1ccsn1)[C@H]1CCCCO[C@@H]2CNCN[C@H]21: 0.157
- O=C(Nc1ccsn1)[C@H]1CCCCO[C@H]2CNCN[C@@H]21: 0.108